Reaction enthalpies from bond strengths (computed, isolated molecules, 298.15 K, bond dissociation enthalpies in kJ/mol, machine-learned potential, ±2 kJ/mol):

CC(C)(C)c1csc(C(=O)O)n1 + [H][H] → C + CC(C)c1csc(C(=O)O)n1
Broken: C-C in CC(C)(C)c1csc(C(=O)O)n1 323, H-H in [H][H] 435
Formed: C-H in C 438, C-H in CC(C)c1csc(C(=O)O)n1 363
ΔH = 758 - 801 = -43 kJ/mol